**Computed enthalpies of isomers (isolated molecules, 298.15 K)**

C10H15NO (±0.02 eV)

| isomer | enthalpy above the lowest of these (eV) |
| --- | --- |
| CC(=O)C[C@@H]1CC[C@H](CC#N)C1 | 0.000 |
| C=C(C)[C@@H]1CCC=C1NC(C)=O | 0.245 |
| C=CC[C@@H]1CCC=C1NC(C)=O | 0.449 |
| NC[C@@H]1CC[C@@H](c2ccco2)C1 | 0.650 |
| C#CC[C@@H]1CC[C@H](NC(C)=O)C1 | 1.041 |
| C=C(C)/C(=C/NC(C)=O)C1CC1 | 1.113 |
| C=CC/C=C(\NC(C)=O)C1CC1 | 1.488 |
| CN(C)[C@@H]1CC[C@H]1c1ccco1 | 1.738 |

C8H11NO3 (±0.02 eV)

| isomer | enthalpy above the lowest of these (eV) |
| --- | --- |
| NC(=O)/C(=C\CC(=O)O)C1CC1 | 0.000 |
| C=CCCOC(=O)OCCC#N | 0.542 |

C5H8O3S (±0.008 eV)

| isomer | enthalpy above the lowest of these (eV) |
| --- | --- |
| CSCO/C=C/C(=O)O | 0.000 |
| CSCO/C=C\C(=O)O | 0.126 |